## Conformers, calculated (gas phase, atoms numbered as in the SMILES, hydrogens last, ±0.004 eV)

### C#CC[C@@H](C=C)N/C=C/C(C)(C)C

{"conformer": "1", "shape": "C2-C3-C4-C5 -178°; C3-C4-C5-C6 -101°; C3-C4-N7-C8 163°; C4-N7-C8-C9 13°; C8-C9-C10-C11 2°", "relative_energy_ev": 0.000}
{"conformer": "2", "shape": "C2-C3-C4-C5 -64°; C3-C4-C5-C6 138°; C3-C4-N7-C8 67°; C4-N7-C8-C9 18°; C8-C9-C10-C11 124°", "relative_energy_ev": 0.017}
{"conformer": "3", "shape": "C2-C3-C4-C5 -70°; C3-C4-C5-C6 118°; C3-C4-N7-C8 165°; C4-N7-C8-C9 -9°; C8-C9-C10-C11 118°", "relative_energy_ev": 0.018}
{"conformer": "4", "shape": "C2-C3-C4-C5 -66°; C3-C4-C5-C6 135°; C3-C4-N7-C8 66°; C4-N7-C8-C9 -138°; C8-C9-C10-C11 116°", "relative_energy_ev": 0.027}
{"conformer": "5", "shape": "C2-C3-C4-C5 -68°; C3-C4-C5-C6 -2°; C3-C4-N7-C8 66°; C4-N7-C8-C9 19°; C8-C9-C10-C11 124°", "relative_energy_ev": 0.032}

### C#CC[C@@H](C=C)N/C=C\C(C)(C)C

{"conformer": "1", "shape": "C2-C3-C4-C5 -63°; C3-C4-C5-C6 136°; C3-C4-N7-C8 74°; C4-N7-C8-C9 -153°; C8-C9-C10-C11 -177°", "relative_energy_ev": 0.000}
{"conformer": "2", "shape": "C2-C3-C4-C5 -65°; C3-C4-C5-C6 137°; C3-C4-N7-C8 70°; C4-N7-C8-C9 -148°; C8-C9-C10-C11 7°", "relative_energy_ev": 0.014}
{"conformer": "3", "shape": "C2-C3-C4-C5 63°; C3-C4-C5-C6 134°; C3-C4-N7-C8 68°; C4-N7-C8-C9 -150°; C8-C9-C10-C11 -179°", "relative_energy_ev": 0.018}
{"conformer": "4", "shape": "C2-C3-C4-C5 -65°; C3-C4-C5-C6 -121°; C3-C4-N7-C8 174°; C4-N7-C8-C9 154°; C8-C9-C10-C11 -10°", "relative_energy_ev": 0.021}
{"conformer": "5", "shape": "C2-C3-C4-C5 -68°; C3-C4-C5-C6 -2°; C3-C4-N7-C8 69°; C4-N7-C8-C9 -148°; C8-C9-C10-C11 126°", "relative_energy_ev": 0.030}

### NC(=O)Cc1cn[nH]c1C(=O)c1nnns1

{"conformer": "1", "shape": "H17-N1-C2-O3 175°; N1-C2-C4-C5 88°; C2-C4-C5-C6 91°; N8-C9-C10-O11 -175°; C9-C10-C12-N13 -3°; hydrogen bond N1-H···O11 2.10 Å; hydrogen bond N8-H···N13 2.12 Å", "relative_energy_ev": 0.000}
{"conformer": "2", "shape": "H17-N1-C2-O3 11°; N1-C2-C4-C5 163°; C2-C4-C5-C6 116°; N8-C9-C10-O11 176°; C9-C10-C12-N13 5°; hydrogen bond N8-H···N13 2.15 Å", "relative_energy_ev": 0.069}